Enthalpies of isomers, computed (isolated molecules, 298.15 K)

**C12H11NO2 (±0.2 kcal/mol)**

isomer	relative enthalpy (kcal/mol)
C=C[C@]1(C=O)Cc2cccc(/C=N/O)c21	0.0
C=C[C@]1(C=O)Cc2cccc(/C=N\O)c21	0.7

**C12H24FN3O4Si (±0.3 kcal/mol)**

isomer	relative enthalpy (kcal/mol)
CO[C@]1(NO)C[C@]2([Si](C)(C)CF)CO[C@@H](NC(C)=O)[C@@H]2N1	0.0
CO[C@]1(NO)C[C@]2([Si](C)(C)CF)CO[C@H](NC(C)=O)[C@@H]2N1	1.0
CO[C@]1(NO)C[C@]2([Si](C)(C)CF)CO[C@H](NC(C)=O)[C@H]2N1	16.7
CO[C@]1(NO)C[C@]2([Si](C)(C)CF)CO[C@@H](NC(C)=O)[C@H]2N1	19.4

**C9H18BNO6S4 (±0.3 kcal/mol)**

isomer	relative enthalpy (kcal/mol)
CS[C@H](O)S[C@]1(S)CSCC[C@@H](B(O)O)[C@@]1(NO)C(=O)O	0.0
CS[C@H](O)S[C@]1(S)CSCC[C@H](B(O)O)[C@]1(NO)C(=O)O	0.6
CS[C@H](O)S[C@]1(S)CSCC[C@@H](B(O)O)[C@]1(NO)C(=O)O	0.7
CS[C@H](O)S[C@]1(S)CSCC[C@H](B(O)O)[C@@]1(NO)C(=O)O	0.9

**C14H11N5O2S (±0.3 kcal/mol)**

isomer	relative enthalpy (kcal/mol)
C#C[C@H]1[C@@H](OC)c2ccnc(O)c2CN1C#Cc1nnns1	0.0
C#C[C@H]1[C@H](OC)c2ccnc(O)c2CN1C#Cc1nnns1	0.2

**C12H17F3OSi (±0.7 kcal/mol)**

isomer	relative enthalpy (kcal/mol)
CC(C)(C)CO[SiH2]c1ccc(C(F)(F)F)cc1	0.0
C[Si](C)(C)[C@H](O)Cc1ccc(C(F)(F)F)cc1	5.3
C[Si](C)(C)COCc1ccc(C(F)(F)F)cc1	15.9

**C15H24N2O6 (±0.3 kcal/mol)**

isomer	relative enthalpy (kcal/mol)
CC(=O)N1CC[C@H]2C[C@H]([N+](=O)[O-])[C@H](C(=O)OCCO)CC[C@]21C	0.0
CC(=O)N1CC[C@H]2C[C@H]([N+](=O)[O-])[C@@H](C(=O)OCCO)CC[C@]21C	0.7
CC(=O)N1CC[C@H]2C[C@H]([N+](=O)[O-])[C@H](C(=O)OCCO)CC[C@@]21C	0.9
CC(=O)N1CC[C@H]2C[C@H]([N+](=O)[O-])[C@@H](C(=O)OCCO)CC[C@@]21C	1.1